Computed reaction thermochemistry (gas phase, 298.15 K, ±0.019 to 0.05 eV):

reaction	heat of reaction (eV)
C=Cc1cc([N+](=O)[O-])ccn1 + water, O = 2-vinylpyridine, C=Cc1ccccn1 + nitric acid, O[N+](=O)[O-]	1.231
BrCCc1ccccn1 = 2-vinylpyridine, C=Cc1ccccn1 + hydrogen bromide, Br	0.678
BrCC(Br)c1ccccn1 = 2-vinylpyridine, C=Cc1ccccn1 + bromine, BrBr	1.164
C=Cc1ccc([N+](=O)[O-])cn1 + water, O = 2-vinylpyridine, C=Cc1ccccn1 + nitric acid, O[N+](=O)[O-]	1.247
2-ethylpyridine, CCc1ccccn1 = 2-vinylpyridine, C=Cc1ccccn1 + hydrogen, [H][H]	1.229
CC(Cl)c1ccccn1 = 2-vinylpyridine, C=Cc1ccccn1 + hydrogen chloride, Cl	0.615
C=Cc1cc(Cl)ccn1 + hydrogen chloride, Cl = 2-vinylpyridine, C=Cc1ccccn1 + chlorine, ClCl	1.274
CC(O)c1ccccn1 = 2-vinylpyridine, C=Cc1ccccn1 + water, O	0.501
ketene, C=C=O + methylcyclobutane, CC1CCC1 = O=C=CC1CCC1 + methane, C	-0.090
CCCCC=C=O = O=C=CC1CCC1 + hydrogen, [H][H]	1.439
CCC(C)C=C=O = O=C=CC1CCC1 + hydrogen, [H][H]	1.518
O=C=CC1CCC1Cl + hydrogen chloride, Cl = O=C=CC1CCC1 + chlorine, ClCl	1.401
O=C=CC1CC(Cl)C1 + hydrogen chloride, Cl = O=C=CC1CCC1 + chlorine, ClCl	1.370
C=CN(C)C + methylcyclopropane, CC1CC1 = CN(C)C=CC1CC1 + methane, C	-0.164
CN(C)C=CC1CC1Cl + hydrogen chloride, Cl = CN(C)C=CC1CC1 + chlorine, ClCl	1.258
CN(C)C(Br)CC1CC1 = CN(C)C=CC1CC1 + hydrogen bromide, Br	0.869
CN(C)C=CC1(Cl)CC1 + hydrogen chloride, Cl = CN(C)C=CC1CC1 + chlorine, ClCl	1.321
CC(C)C=CN(C)C = CN(C)C=CC1CC1 + hydrogen, [H][H]	1.631
CN(C)C(O)CC1CC1 = CN(C)C=CC1CC1 + water, O	0.436
CN(C)C1CC=CCC1C1CC1 = CN(C)C=CC1CC1 + 1,3-butadiene, C=CC=C	1.424
CN(C)CC(Br)C1CC1 = CN(C)C=CC1CC1 + hydrogen bromide, Br	0.559
CN(C)c1ccc2c([N+](=O)[O-])c(-c3ccccc3)oc2c1 + water, O = CN(C)c1ccc2cc(-c3ccccc3)oc2c1 + nitric acid, O[N+](=O)[O-]	1.116
CN(C)c1ccc2c(Cl)c(-c3ccccc3)oc2c1 + hydrogen chloride, Cl = CN(C)c1ccc2cc(-c3ccccc3)oc2c1 + chlorine, ClCl	1.153
CN(CCl)c1ccc2cc(-c3ccccc3)oc2c1 + hydrogen chloride, Cl = CN(C)c1ccc2cc(-c3ccccc3)oc2c1 + chlorine, ClCl	1.443
CN(C)c1ccc2cc(-c3ccccc3[N+](=O)[O-])oc2c1 + water, O = CN(C)c1ccc2cc(-c3ccccc3)oc2c1 + nitric acid, O[N+](=O)[O-]	1.071
CN(C)c1ccc2cc(-c3cccc(Cl)c3)oc2c1 + hydrogen chloride, Cl = CN(C)c1ccc2cc(-c3ccccc3)oc2c1 + chlorine, ClCl	1.278
COC(=O)C1CCC(C(=O)O)CC1 + water, O = O=C(O)C1CCC(C(=O)O)CC1 + methanol, CO	0.215
CC1CCC(C(=O)O)CC1 + formic acid, O=CO = O=C(O)C1CCC(C(=O)O)CC1 + methane, C	-0.376
O=C(O)C1CCC(C(=O)O)C(Cl)C1 + hydrogen chloride, Cl = O=C(O)C1CCC(C(=O)O)CC1 + chlorine, ClCl	1.323
CNC(=O)C1CCC(C(=O)O)CC1 + water, O = O=C(O)C1CCC(C(=O)O)CC1 + methylamine, CN	0.245
O=C(O)C1CCC(Cl)(C(=O)O)CC1 + hydrogen chloride, Cl = O=C(O)C1CCC(C(=O)O)CC1 + chlorine, ClCl	1.228
carboxycyclohexane, O=C(O)C1CCCCC1 + carbon dioxide, O=C=O = O=C(O)C1CCC(C(=O)O)CC1	0.237
C=NCS(=O)CCl + hydrogen chloride, Cl = C=NCS(C)=O + chlorine, ClCl	1.098
CNCS(C)=O = C=NCS(C)=O + hydrogen, [H][H]	1.074
C=NC(Cl)S(C)=O + hydrogen chloride, Cl = C=NCS(C)=O + chlorine, ClCl	1.233
CCC(OC(C)=N)[Si](C)(C)C = C=CC(OC(C)=N)[Si](C)(C)C + hydrogen, [H][H]	1.301
CC(=N)OC(CCO)[Si](C)(C)C = C=CC(OC(C)=N)[Si](C)(C)C + water, O	0.373
CC(=N)OC(CCBr)[Si](C)(C)C = C=CC(OC(C)=N)[Si](C)(C)C + hydrogen bromide, Br	0.746
propene, C=CC + CC(=N)OC[Si](C)(C)C = C=CC(OC(C)=N)[Si](C)(C)C + methane, C	-0.200
C=CC(OC=N)[Si](C)(C)C + ethane, CC = C=CC(OC(C)=N)[Si](C)(C)C + methane, C	-0.373
C=CC(Cl)(OC(C)=N)[Si](C)(C)C + hydrogen chloride, Cl = C=CC(OC(C)=N)[Si](C)(C)C + chlorine, ClCl	1.275
CC(=N)OC(C(Br)CBr)[Si](C)(C)C = C=CC(OC(C)=N)[Si](C)(C)C + bromine, BrBr	1.263
C=CC(OC(=N)CCl)[Si](C)(C)C + hydrogen chloride, Cl = C=CC(OC(C)=N)[Si](C)(C)C + chlorine, ClCl	1.139
N#Cc1cc(-c2ccccc2)nc(C(F)(F)F)c1[N+](=O)[O-] + water, O = N#Cc1cc(-c2ccccc2)nc(C(F)(F)F)c1 + nitric acid, O[N+](=O)[O-]	0.670
N#Cc1cc(-c2ccc([N+](=O)[O-])cc2)nc(C(F)(F)F)c1 + water, O = N#Cc1cc(-c2ccccc2)nc(C(F)(F)F)c1 + nitric acid, O[N+](=O)[O-]	1.258
NC(=O)c1cc(-c2ccccc2)nc(C(F)(F)F)c1 = N#Cc1cc(-c2ccccc2)nc(C(F)(F)F)c1 + water, O	0.859
hydrogen cyanide, C#N + Cc1cc(-c2ccccc2)nc(C(F)(F)F)c1 = N#Cc1cc(-c2ccccc2)nc(C(F)(F)F)c1 + methane, C	-0.184
N#Cc1cc(-c2ccccc2Cl)nc(C(F)(F)F)c1 + hydrogen chloride, Cl = N#Cc1cc(-c2ccccc2)nc(C(F)(F)F)c1 + chlorine, ClCl	1.161
N#Cc1cc(-c2ccccc2)nc(C(F)(F)F)c1Cl + hydrogen chloride, Cl = N#Cc1cc(-c2ccccc2)nc(C(F)(F)F)c1 + chlorine, ClCl	0.995